Computed bond dissociation enthalpies (isolated molecules, 298.15 K, from a machine-learned potential, ±0.5 kcal/mol)

**CC(C)(C)c1cnc(Cl)nc1**

| bond | radicals formed | bond dissociation enthalpy (kcal/mol) |
| --- | --- | --- |
| C-C | methyl radical, [CH3] + C[C](C)c1cnc(Cl)nc1 | 76.2 |
| C-C | tert-butyl radical, C[C](C)C + Clc1nc[c]cn1 | 102.0 |
| C-Cl | CC(C)(C)c1cn[c]nc1 + chlorine atom, [Cl] | 93.8 |
| C-H | [CH2]C(C)(C)c1cnc(Cl)nc1 + hydrogen atom, [H] | 102.8 |
| C-H | CC(C)(C)c1[c]nc(Cl)nc1 + hydrogen atom, [H] | 105.8 |

**O=[N+]([O-])c1ccc(CC=NO)cc1**

| bond | radicals formed | bond dissociation enthalpy (kcal/mol) |
| --- | --- | --- |
| C-C | O=[N+]([O-])c1cc[c]cc1 + [CH2]C=NO | 88.9 |
| C-C | [CH2]c1ccc([N+](=O)[O-])cc1 + [CH]=NO | 83.9 |
| N-O | [N]=CCc1ccc([N+](=O)[O-])cc1 + hydroxyl radical, [OH] | 62.3 |
| C-H | O=[N+]([O-])c1[c]cc(CC=NO)cc1 + hydrogen atom, [H] | 115.5 |
| C-H | O=[N+]([O-])c1c[c]c(CC=NO)cc1 + hydrogen atom, [H] | 113.7 |
| C-H | O=[N+]([O-])c1ccc([CH]C=NO)cc1 + hydrogen atom, [H] | 79.6 |
| C-H | O=[N+]([O-])c1ccc(C[C]=NO)cc1 + hydrogen atom, [H] | 105.2 |
| O-H | [O]N=CCc1ccc([N+](=O)[O-])cc1 + hydrogen atom, [H] | 84.8 |
| C-N | O=[N+][O-] + ON=CCc1cc[c]cc1 | 73.9 |

**CSc1cccc(S(C)(=O)=O)c1Br**

| bond | radicals formed | bond dissociation enthalpy (kcal/mol) |
| --- | --- | --- |
| C-S | methyl radical, [CH3] + CS(=O)(=O)c1cccc([S])c1Br | 68.8 |
| C-S | C[S] + CS(=O)(=O)c1ccc[c]c1Br | 85.3 |
| C-S | CSc1ccc[c]c1Br + C[S](=O)=O | 79.0 |
| C-S | CSc1cccc([S](=O)=O)c1Br + methyl radical, [CH3] | 71.9 |
| C-Br | CSc1[c]c(S(C)(=O)=O)ccc1 + bromine atom, [Br] | 76.5 |
| C-H | [CH2]Sc1cccc(S(C)(=O)=O)c1Br + hydrogen atom, [H] | 95.4 |
| C-H | CSc1[c]ccc(S(C)(=O)=O)c1Br + hydrogen atom, [H] | 113.1 |
| C-H | CSc1c[c]cc(S(C)(=O)=O)c1Br + hydrogen atom, [H] | 113.6 |
| C-H | CSc1cc[c]c(S(C)(=O)=O)c1Br + hydrogen atom, [H] | 114.8 |
| C-H | [CH2]S(=O)(=O)c1cccc(SC)c1Br + hydrogen atom, [H] | 103.9 |

**FC1COC(C(F)(F)F)C1**

| bond | radicals formed | bond dissociation enthalpy (kcal/mol) |
| --- | --- | --- |
| C-F | fluorine atom, [F] + FC(F)(F)C1C[CH]CO1 | 112.8 |
| C-C | FC1C[CH]OC1 + F[C](F)F | 94.8 |
| C-F | F[C](F)C1CC(F)CO1 + fluorine atom, [F] | 127.4 |
| C-H | F[C]1COC(C(F)(F)F)C1 + hydrogen atom, [H] | 101.9 |
| C-H | FC1[CH]OC(C(F)(F)F)C1 + hydrogen atom, [H] | 94.2 |
| C-H | FC1CO[C](C(F)(F)F)C1 + hydrogen atom, [H] | 95.5 |
| C-H | FC1[CH]C(C(F)(F)F)OC1 + hydrogen atom, [H] | 102.1 |